# Reaction energies, calculated (gas phase, 298.15 K, ±0.03 to 0.06 eV)

{"reaction": "CC(C)(C)NC(Cl)C(N)n1ncc([N+](=O)[O-])n1 + chlorine (ClCl) = CC(C)(C)NC(Cl)(Cl)C(N)n1ncc([N+](=O)[O-])n1 + hydrogen chloride (Cl)", "heat_of_reaction_ev": -0.870, "delta_g_ev": -0.819}
{"reaction": "CC(C)(C)NC(Cl)C(N)n1ncc([N+](=O)[O-])n1 + methane (C) = ethane (CC) + CC(C)NC(Cl)C(N)n1ncc([N+](=O)[O-])n1", "heat_of_reaction_ev": 0.296, "delta_g_ev": 0.208}
{"reaction": "CC(C)(C)NC(Cl)C(N)n1ncc([N+](=O)[O-])n1 + nitric acid (O[N+](=O)[O-]) = CC(C)(C)NC(Cl)C(N)n1nc([N+](=O)[O-])c([N+](=O)[O-])n1 + water (O)", "heat_of_reaction_ev": -0.672, "delta_g_ev": -0.606}
{"reaction": "CC(C)(C)NC(Cl)C(N)n1ncc([N+](=O)[O-])n1 = CC(C)(C)NC=C(N)n1ncc([N+](=O)[O-])n1 + hydrogen chloride (Cl)", "heat_of_reaction_ev": 0.600, "delta_g_ev": 0.076}
{"reaction": "CC(C)(C)NC(Cl)C(N)n1ncc([N+](=O)[O-])n1 + water (O) = CC(C)(C)NC(O)C(N)n1ncc([N+](=O)[O-])n1 + hydrogen chloride (Cl)", "heat_of_reaction_ev": 0.170, "delta_g_ev": 0.192}
{"reaction": "CC(C)(C)NC(Cl)C(N)n1ncc([N+](=O)[O-])n1 + chlorine (ClCl) = CC(C)(C)NC(Cl)C(N)(Cl)n1ncc([N+](=O)[O-])n1 + hydrogen chloride (Cl)", "heat_of_reaction_ev": -1.140, "delta_g_ev": -1.102}
{"reaction": "CC(C)(C)NC(Cl)C(N)n1ncc([N+](=O)[O-])n1 + 3 hydrogen ([H][H]) = CC(C)(C)NC(Cl)C(N)n1ncc(N)n1 + 2 water (O)", "heat_of_reaction_ev": -4.964, "delta_g_ev": -4.844}
{"reaction": "CC(C)(C)NC(Cl)C(N)n1ncc([N+](=O)[O-])n1 + chlorine (ClCl) = CC(C)(C)NC(Cl)C(N)n1nc(Cl)c([N+](=O)[O-])n1 + hydrogen chloride (Cl)", "heat_of_reaction_ev": -1.002, "delta_g_ev": -0.971}
{"reaction": "CC(C)(C)NC(OC(=O)C1OCCS1)n1nnnc1Cl + chlorine (ClCl) = CC(C)(CCl)NC(OC(=O)C1OCCS1)n1nnnc1Cl + hydrogen chloride (Cl)", "heat_of_reaction_ev": -1.194, "delta_g_ev": -1.157}
{"reaction": "CC(C)(C)NC(OC(=O)C1OCCS1)n1nnnc1Cl + methane (C) = ethane (CC) + CC(C)NC(OC(=O)C1OCCS1)n1nnnc1Cl", "heat_of_reaction_ev": 0.235, "delta_g_ev": 0.166}
{"reaction": "CC(C)(C)NC(OC(=O)C1OCCS1)n1nnnc1Cl + hydrogen peroxide (OO) = CC(C)(C)NC(OC(=O)C1OCCS1=O)n1nnnc1Cl + water (O)", "heat_of_reaction_ev": -2.218, "delta_g_ev": -2.136}
{"reaction": "CC(C)(C)NC(OC(=O)C1OCCS1)n1nnnc1Cl + chlorine (ClCl) = CC(C)(C)NC(OC(=O)C1(Cl)OCCS1)n1nnnc1Cl + hydrogen chloride (Cl)", "heat_of_reaction_ev": -1.177, "delta_g_ev": -1.142}
{"reaction": "CC(C)(C)NC(OC(=O)C1OCCS1)n1nnnc1Cl + water (O) = CC(C)(C)NC(O)n1nnnc1Cl + O=C(O)C1OCCS1", "heat_of_reaction_ev": 0.041, "delta_g_ev": -0.068}
{"reaction": "CC(C)(C)NC(OC(=O)C1OCCS1)n1nnnc1Cl + methane (C) = CC(C)(C)NC(OC=O)n1nnnc1Cl + CC1OCCS1", "heat_of_reaction_ev": 0.265, "delta_g_ev": 0.132}
{"reaction": "CC(C)(C)NC1CCCC1 + chlorine (ClCl) = CC(C)(C)NC1CCCC1Cl + hydrogen chloride (Cl)", "heat_of_reaction_ev": -1.446, "delta_g_ev": -1.392}
{"reaction": "CC(C)(C)NC1CCCC1 + chlorine (ClCl) = CC(C)(CCl)NC1CCCC1 + hydrogen chloride (Cl)", "heat_of_reaction_ev": -1.258, "delta_g_ev": -1.230}
{"reaction": "CC(C)(C)NC1CCCC1 + methane (C) = ethane (CC) + CC(C)NC1CCCC1", "heat_of_reaction_ev": 0.188, "delta_g_ev": 0.124}
{"reaction": "CC(C)(C)NCC1CSC(N)C1 + chlorine (ClCl) = CC(C)(C)NC(Cl)C1CSC(N)C1 + hydrogen chloride (Cl)", "heat_of_reaction_ev": -1.532, "delta_g_ev": -1.489}
{"reaction": "CC(C)(C)NCC1CSC(N)C1 + methane (C) = CC1CSC(N)C1 + CNC(C)(C)C", "heat_of_reaction_ev": 0.212, "delta_g_ev": 0.083}
{"reaction": "CC(C)(C)NCC1CSC(N)C1 + methane (C) = ethane (CC) + CC(C)NCC1CSC(N)C1", "heat_of_reaction_ev": 0.222, "delta_g_ev": 0.145}
{"reaction": "CC(C)(C)NCC1CSC(N)C1 + chlorine (ClCl) = CC(C)(C)NCC1(Cl)CSC(N)C1 + hydrogen chloride (Cl)", "heat_of_reaction_ev": -1.433, "delta_g_ev": -1.396}
{"reaction": "CC(C)(C)NCC1CSC(N)C1 + hydrogen peroxide (OO) = CC(C)(C)NCC1CC(N)S(=O)C1 + water (O)", "heat_of_reaction_ev": -2.272, "delta_g_ev": -2.223}
{"reaction": "CC(C)(C)NNC1CS1 + methane (C) = ethane (CC) + CC(C)NNC1CS1", "heat_of_reaction_ev": 0.222, "delta_g_ev": 0.152}
{"reaction": "CC(C)(C)NNC1CS1 + hydrogen peroxide (OO) = CC(C)(C)NNC1CS1=O + water (O)", "heat_of_reaction_ev": -2.235, "delta_g_ev": -2.193}
{"reaction": "CC(C)(C)NNC1CS1 + chlorine (ClCl) = CC(C)(CCl)NNC1CS1 + hydrogen chloride (Cl)", "heat_of_reaction_ev": -1.244, "delta_g_ev": -1.212}
{"reaction": "CC(C)(C)NNC1CS1 + chlorine (ClCl) = CC(C)(C)NNC1SC1Cl + hydrogen chloride (Cl)", "heat_of_reaction_ev": -1.141, "delta_g_ev": -1.119}
{"reaction": "CC(C)(C)NS(=O)(=O)c1ccccc1 + nitric acid (O[N+](=O)[O-]) = CC(C)(C)NS(=O)(=O)c1cccc([N+](=O)[O-])c1 + water (O)", "heat_of_reaction_ev": -1.257, "delta_g_ev": -1.186}
{"reaction": "CC(C)(C)NS(=O)(=O)c1ccccc1 + chlorine (ClCl) = CC(C)(CCl)NS(=O)(=O)c1ccccc1 + hydrogen chloride (Cl)", "heat_of_reaction_ev": -1.254, "delta_g_ev": -1.211}
{"reaction": "CC(C)(C)NS(=O)(=O)c1ccccc1 + nitric acid (O[N+](=O)[O-]) = CC(C)(C)NS(=O)(=O)c1ccc([N+](=O)[O-])cc1 + water (O)", "heat_of_reaction_ev": -1.253, "delta_g_ev": -1.185}
{"reaction": "CC(C)(C)NS(=O)(=O)c1ccccc1 + chlorine (ClCl) = CC(C)(C)NS(=O)(=O)c1ccccc1Cl + hydrogen chloride (Cl)", "heat_of_reaction_ev": -1.172, "delta_g_ev": -1.129}
{"reaction": "CC(C)(C)NS(=O)(=O)c1ccccc1 + chlorine (ClCl) = CC(C)(C)NS(=O)(=O)c1cccc(Cl)c1 + hydrogen chloride (Cl)", "heat_of_reaction_ev": -1.242, "delta_g_ev": -1.210}
{"reaction": "CC(C)(C)NS(=O)(=O)c1ccccc1 + methane (C) = ethane (CC) + CC(C)NS(=O)(=O)c1ccccc1", "heat_of_reaction_ev": 0.214, "delta_g_ev": 0.141}
{"reaction": "CC(C)(C)NS(=O)(=O)c1ncccc1NC(=O)C12CCC1NCO2 + hydrogen ([H][H]) = CC(C)(C)NS(=O)(=O)c1ncccc1NC(=O)C1CCCNCO1", "heat_of_reaction_ev": -1.117, "delta_g_ev": -0.725}
{"reaction": "CC(C)(C)NS(=O)(=O)c1ncccc1NC(=O)C12CCC1NCO2 + chlorine (ClCl) = CC(C)(C)NS(=O)(=O)c1nccc(Cl)c1NC(=O)C12CCC1NCO2 + hydrogen chloride (Cl)", "heat_of_reaction_ev": -0.963, "delta_g_ev": -0.926}
{"reaction": "CC(C)(C)NS(=O)(=O)c1ncccc1NC(=O)C12CCC1NCO2 + methane (C) = CC(C)(C)NS(=O)(=O)c1ncccc1NC=O + CC12CCC1NCO2", "heat_of_reaction_ev": 0.544, "delta_g_ev": 0.421}
{"reaction": "CC(C)(C)NS(=O)(=O)c1ncccc1NC(=O)C12CCC1NCO2 + hydrogen ([H][H]) = CCC1NCOC1C(=O)Nc1cccnc1S(=O)(=O)NC(C)(C)C", "heat_of_reaction_ev": -1.211, "delta_g_ev": -0.882}
{"reaction": "CC(C)(C)NS(=O)(=O)c1ncccc1NC(=O)C12CCC1NCO2 + chlorine (ClCl) = CC(C)(C)NS(=O)(=O)c1ncccc1NC(=O)C12CC(Cl)C1NCO2 + hydrogen chloride (Cl)", "heat_of_reaction_ev": -1.283, "delta_g_ev": -1.243}
{"reaction": "CC(C)(C)NS(=O)(=O)c1ncccc1NC(=O)C12CCC1NCO2 + nitric acid (O[N+](=O)[O-]) = CC(C)(C)NS(=O)(=O)c1nc([N+](=O)[O-])ccc1NC(=O)C12CCC1NCO2 + water (O)", "heat_of_reaction_ev": -1.038, "delta_g_ev": -0.976}
{"reaction": "CC(C)(C)NS(=O)(=O)c1ncccc1NC(=O)C12CCC1NCO2 + chlorine (ClCl) = CC(C)(C)NS(=O)(=O)c1ncc(Cl)cc1NC(=O)C12CCC1NCO2 + hydrogen chloride (Cl)", "heat_of_reaction_ev": -1.082, "delta_g_ev": -1.024}
{"reaction": "CC(C)(C)NS(=O)(=O)c1ncccc1NC(=O)C12CCC1NCO2 + water (O) = CC(C)(C)NS(=O)(=O)c1ncccc1N + O=C(O)C12CCC1NCO2", "heat_of_reaction_ev": 0.280, "delta_g_ev": 0.161}